# Conformers (calculated, isolated molecules, atoms numbered as in the SMILES, hydrogens last, ±0.4 kJ/mol)

## O=C(O)[C@@H]1C[C@@H]2CC[C@H](NO)CC[C@@H]21

| conformer | shape | ΔE (kJ/mol) |
| --- | --- | --- |
| 1 | O1-C2-O3-H15 1°; O1-C2-C4-C5 12°; C8-C9-N10-O11 163°; C9-N10-O11-H26 127° | 0.0 |
| 2 | O1-C2-O3-H15 1°; O1-C2-C4-C5 18°; C8-C9-N10-O11 57°; C9-N10-O11-H26 125° | 3.1 |
| 3 | O1-C2-O3-H15 1°; O1-C2-C4-C5 10°; C8-C9-N10-O11 160°; C9-N10-O11-H26 126° | 6.3 |
| 4 | O1-C2-O3-H15 1°; O1-C2-C4-C5 14°; C8-C9-N10-O11 75°; C9-N10-O11-H26 -125° | 8.3 |
| 5 | O1-C2-O3-H15 0°; O1-C2-C4-C5 5°; C8-C9-N10-O11 -58°; C9-N10-O11-H26 -125° | 10.8 |

## O=C(O)[C@@H]1C[C@H]2CCC[C@H]2C1

| conformer | shape | ΔE (kJ/mol) |
| --- | --- | --- |
| 1 | O1-C2-O3-H12 0°; O1-C2-C4-C5 0° | 0.0 |
| 2 | O1-C2-O3-H12 0°; O1-C2-C4-C5 36° | 4.6 |
| 3 | O1-C2-O3-H12 0°; O1-C2-C4-C5 103° | 5.3 |
| 4 | O1-C2-O3-H12 0°; O1-C2-C4-C5 176° | 10.8 |
| 5 | O1-C2-O3-H12 -180°; O1-C2-C4-C5 108° | 19.0 |

## O=C(O)[C@H]1C[C@H]2CCC[C@H]2C1

| conformer | shape | ΔE (kJ/mol) |
| --- | --- | --- |
| 1 | O1-C2-O3-H12 -1°; O1-C2-C4-C5 -36° | 0.0 |
| 2 | O1-C2-O3-H12 0°; O1-C2-C4-C5 122° | 2.2 |
| 3 | O1-C2-O3-H12 -1°; O1-C2-C4-C5 -29° | 6.1 |
| 4 | O1-C2-O3-H12 0°; O1-C2-C4-C5 122° | 8.3 |

## O=C(O)[C@@H]1C[C@@H]2CCC[C@H]2CN1

| conformer | shape | ΔE (kJ/mol) |
| --- | --- | --- |
| 1 | O1-C2-O3-H13 -179°; O1-C2-C4-C5 -82°; C2 on C4 equatorial; C7 on C6 equatorial; C9 on C10 equatorial; hydrogen bond O3-H···N12 1.98 Å | 0.0 |
| 2 | O1-C2-O3-H13 -1°; O1-C2-C4-C5 93°; C2 on C4 equatorial; C7 on C6 equatorial; C9 on C10 equatorial | 0.8 |
| 3 | O1-C2-O3-H13 178°; O1-C2-C4-C5 -27°; C2 on C4 equatorial; C7 on C6 equatorial; C9 on C10 equatorial; hydrogen bond O3-H···N12 1.98 Å | 0.9 |
| 4 | O1-C2-O3-H13 -1°; O1-C2-C4-C5 -88°; C2 on C4 equatorial; C7 on C6 equatorial; C9 on C10 equatorial | 5.4 |

## O=C(O)[C@@H]1C[C@H]2CCC[C@@H]2CN1

| conformer | shape | ΔE (kJ/mol) |
| --- | --- | --- |
| 1 | O1-C2-O3-H13 177°; O1-C2-C4-C5 -29°; C2 on C4 axial; C7 on C6 equatorial; C9 on C10 equatorial; hydrogen bond O3-H···N12 1.92 Å | 0.0 |
| 2 | O1-C2-O3-H13 1°; O1-C2-C4-C5 137°; C2 on C4 axial; C7 on C6 equatorial; C9 on C10 equatorial | 3.7 |
| 3 | O1-C2-O3-H13 0°; O1-C2-C4-C5 -22°; C2 on C4 axial; C7 on C6 equatorial; C9 on C10 equatorial | 6.2 |
| 4 | O1-C2-O3-H13 0°; O1-C2-C4-C5 109°; C2 on C4 axial; C7 on C6 equatorial; C9 on C10 equatorial | 14.1 |
| 5 | O1-C2-O3-H13 -1°; O1-C2-C4-C5 -28°; C2 on C4 axial; C7 on C6 equatorial; C9 on C10 equatorial | 16.4 |

## O=C(O)[C@@H]1C[C@@H]2CCCCC[C@@]2(C(=O)C[C@@H]2CC[C@@H]3CCN[C@@H]32)N1

| conformer | shape | ΔE (kJ/mol) |
| --- | --- | --- |
| 1 | O1-C2-O3-H25 0°; O1-C2-C4-C5 134°; C11-C12-C13-O14 -152°; C12-C13-C15-C16 118°; C13-C15-C16-C17 -179° | 0.0 |
| 2 | O1-C2-O3-H25 -178°; O1-C2-C4-C5 -73°; C11-C12-C13-O14 -136°; C12-C13-C15-C16 153°; C13-C15-C16-C17 -70°; hydrogen bond O3-H···N24 1.95 Å | 6.6 |
| 3 | O1-C2-O3-H25 2°; O1-C2-C4-C5 -44°; C11-C12-C13-O14 -150°; C12-C13-C15-C16 179°; C13-C15-C16-C17 -175° | 6.9 |
| 4 | O1-C2-O3-H25 -4°; O1-C2-C4-C5 138°; C11-C12-C13-O14 33°; C12-C13-C15-C16 -177°; C13-C15-C16-C17 -164°; hydrogen bond N22-H···O1 2.27 Å | 12.4 |
| 5 | O1-C2-O3-H25 2°; O1-C2-C4-C5 19°; C11-C12-C13-O14 -129°; C12-C13-C15-C16 148°; C13-C15-C16-C17 -67° | 16.9 |